Reaction enthalpies from bond strengths (calculated, gas phase, 298.15 K, bond dissociation enthalpies in kJ/mol, from a machine-learned potential, ±2 kJ/mol):

C#Cc1cnsn1 + [H][H] → c1cnsn1 + C#C: ΔH -16.7 kJ/mol
  broken: C-C in C#Cc1cnsn1 579.5, H-H in [H][H] 435.4
  formed: C-H in c1cnsn1 474.4, C-H in C#C 557.2

CC(=O)NCC=CCO + Cl → CC(=O)NCCl + C=CCO: ΔH 47.4 kJ/mol
  broken: C-C in CC(=O)NCC=CCO 404.0, Cl-H in Cl 431.1
  formed: C-Cl in CC(=O)NCCl 322.6, C-H in C=CCO 465.1